**Computed vibrations (isolated molecules, harmonic)**

**CC#C[C@H]1CC[C@@H]([C@H]2CO2)C1, C10H14O**

Vibrational wavenumbers, cm⁻¹: 21, 32, 73, 87, 109, 181, 228, 283, 305, 318, 347, 428, 486, 519, 611, 677, 781, 790, 855, 860, 907, 916, 926, 975, 990, 1025, 1039, 1058, 1058, 1084, 1110, 1123, 1150, 1157, 1180, 1192, 1215, 1244, 1253, 1289, 1301, 1312, 1326, 1342, 1358, 1381, 1420, 1463, 1489, 1493, 1494, 1496, 1509, 1535, 2310, 3043, 3047, 3051, 3056, 3064, 3073, 3107, 3108, 3113, 3118, 3119, 3122, 3122, 3201
Zero-point energy: 136.5 kcal/mol
Entropy at 298.15 K (vibrations below 60 cm^-1 counted as 60): 445.6 J/(mol K)
Rotational constants (GHz): 1.409, 0.773, 0.599

**CC#C[C@H]1CC[C@@H](CF)C1, C9H13F**

Vibrational wavenumbers, cm⁻¹: 17, 42, 83, 111, 142, 196, 247, 288, 315, 370, 426, 440, 520, 614, 670, 772, 834, 858, 917, 929, 933, 997, 1025, 1044, 1057, 1058, 1068, 1110, 1118, 1156, 1196, 1209, 1236, 1255, 1288, 1305, 1328, 1335, 1356, 1380, 1383, 1420, 1429, 1490, 1493, 1494, 1497, 1509, 1520, 2310, 3040, 3046, 3047, 3048, 3056, 3068, 3074, 3105, 3110, 3117, 3118, 3119, 3122
Zero-point energy: 125.6 kcal/mol
Entropy at 298.15 K (vibrations below 60 cm^-1 counted as 60): 429.1 J/(mol K)
Rotational constants (GHz): 1.556, 0.947, 0.713